Computed positions (Å), a relaxed molecule. Atoms in the order of the SMILES, hydrogens last

CC#CCSC

{"atoms": ["C", "C", "C", "C", "S", "C", "H", "H", "H", "H", "H", "H", "H", "H"],
 "positions": [[-1.724, -0.715, 2.071], [-0.623, -0.105, 1.332], [0.297, 0.402, 0.738], [1.396, 1.004, -0.005], [2.048, -0.06, -1.321], [0.55, -0.229, -2.302], [-2.387, 0.048, 2.475], [-2.31, -1.366, 1.424], [-1.346, -1.311, 2.899], [2.241, 1.2, 0.654], [1.086, 1.956, -0.439], [-0.241, -0.68, -1.707], [0.225, 0.738, -2.683], [0.788, -0.881, -3.138]]}